# Calculated conformers (gas phase, atoms numbered as in the SMILES, hydrogens last, ±0.004 eV)

## NNC(=O)NC(F)(F)F

conformer: shape | energy above the lowest (eV)
1: H10-N1-N2-C3 -32°; N1-N2-C3-O4 -7°; N2-C3-N5-C6 30°; C3-N5-C6-F7 52° | 0.000
2: H10-N1-N2-C3 104°; N1-N2-C3-O4 -169°; N2-C3-N5-C6 171°; C3-N5-C6-F7 -178° | 0.010
3: H10-N1-N2-C3 -26°; N1-N2-C3-O4 -9°; N2-C3-N5-C6 172°; C3-N5-C6-F7 65° | 0.067
4: H10-N1-N2-C3 83°; N1-N2-C3-O4 163°; N2-C3-N5-C6 -169°; C3-N5-C6-F7 57° | 0.170
5: H10-N1-N2-C3 119°; N1-N2-C3-O4 -180°; N2-C3-N5-C6 1°; C3-N5-C6-F7 179° | 0.271

## NNC(=O)NCF

1: H8-N1-N2-C3 -137°; N1-N2-C3-O4 -165°; N2-C3-N5-C6 -171°; C3-N5-C6-F7 87° | 0.000
2: H8-N1-N2-C3 22°; N1-N2-C3-O4 7°; N2-C3-N5-C6 -2°; C3-N5-C6-F7 72° | 0.038
3: H8-N1-N2-C3 87°; N1-N2-C3-O4 -10°; N2-C3-N5-C6 -165°; C3-N5-C6-F7 87° | 0.053
4: H8-N1-N2-C3 90°; N1-N2-C3-O4 -9°; N2-C3-N5-C6 30°; C3-N5-C6-F7 70° | 0.124